Vibrations (calculated, gas phase, harmonic):

C=C[C@@H](OC/C=C/[SiH3])[N+](=O)[O-], C6H11NO3Si:

Frequencies (harmonic, cm-1): 18, 48, 76, 83, 100, 135, 149, 191, 217, 229, 252, 330, 350, 466, 547, 583, 614, 628, 656, 668, 777, 807, 841, 897, 947, 955, 960, 969, 976, 1009, 1014, 1025, 1041, 1046, 1139, 1231, 1249, 1279, 1306, 1318, 1336, 1377, 1394, 1440, 1457, 1499, 1628, 1674, 1697, 2248, 2250, 2254, 3000, 3042, 3047, 3140, 3155, 3167, 3202, 3264
Zero-point energy: 4.488 eV
Entropy at 298.15 K (vibrations below 60 cm^-1 counted as 60): 477.7 J/(mol K)
Rotational constants (GHz): 1.794, 0.412, 0.366

C=C[C@@H](OC/C=C\[SiH3])[N+](=O)[O-], C6H11NO3Si:

Frequencies (harmonic, cm-1): 25, 28, 43, 62, 86, 120, 160, 208, 246, 254, 326, 351, 434, 469, 503, 579, 597, 623, 653, 680, 759, 766, 808, 896, 950, 957, 964, 969, 970, 998, 1011, 1022, 1030, 1067, 1099, 1202, 1244, 1304, 1313, 1320, 1370, 1394, 1399, 1419, 1450, 1512, 1626, 1655, 1697, 2252, 2254, 2268, 3053, 3062, 3119, 3126, 3148, 3166, 3202, 3264
Zero-point energy: 4.497 eV
Entropy at 298.15 K (vibrations below 60 cm^-1 counted as 60): 476.7 J/(mol K)
Rotational constants (GHz): 1.345, 0.625, 0.512

C#Cc1cncc(Br)c1, C7H4BrN:

Frequencies (harmonic, cm-1): 114, 124, 176, 246, 313, 348, 448, 479, 525, 570, 638, 666, 673, 710, 858, 906, 940, 970, 1038, 1118, 1171, 1234, 1241, 1337, 1441, 1459, 1585, 1622, 2170, 3190, 3194, 3216, 3461
Zero-point energy: 2.367 eV
Entropy at 298.15 K (vibrations below 60 cm^-1 counted as 60): 375.1 J/(mol K)
Rotational constants (GHz): 2.610, 0.600, 0.488

COc1ccc([C@@H]2CC[C@@H]([S@@](C)=O)C2)cc1, C13H18O2S:

Frequencies (harmonic, cm-1): 28, 41, 53, 70, 96, 110, 173, 198, 210, 223, 225, 249, 272, 309, 333, 384, 416, 429, 467, 474, 503, 547, 581, 604, 648, 676, 704, 740, 788, 825, 834, 844, 864, 919, 932, 942, 947, 953, 958, 976, 987, 1014, 1030, 1084, 1092, 1104, 1108, 1127, 1141, 1183, 1190, 1197, 1213, 1229, 1256, 1265, 1282, 1283, 1299, 1314, 1330, 1336, 1345, 1354, 1362, 1405, 1455, 1458, 1474, 1480, 1487, 1489, 1506, 1508, 1518, 1556, 1629, 1666, 3020, 3037, 3040, 3045, 3045, 3053, 3067, 3087, 3095, 3104, 3114, 3150, 3156, 3158, 3168, 3174, 3203, 3219
Zero-point energy: 7.826 eV
Entropy at 298.15 K (vibrations below 60 cm^-1 counted as 60): 531.0 J/(mol K)
Rotational constants (GHz): 1.611, 0.176, 0.169

COc1ccc([C@@H]2CC[C@@H]([S@](C)=O)C2)cc1, C13H18O2S:

Frequencies (harmonic, cm-1): 20, 35, 52, 81, 94, 108, 157, 201, 213, 219, 222, 265, 274, 296, 328, 383, 406, 427, 454, 480, 501, 547, 576, 599, 648, 687, 702, 741, 786, 825, 832, 843, 868, 924, 930, 940, 947, 952, 961, 976, 981, 1016, 1031, 1084, 1094, 1105, 1113, 1126, 1140, 1183, 1185, 1197, 1214, 1233, 1258, 1271, 1283, 1290, 1299, 1313, 1332, 1336, 1345, 1348, 1359, 1405, 1455, 1458, 1473, 1476, 1480, 1491, 1506, 1506, 1518, 1556, 1629, 1666, 3020, 3036, 3043, 3045, 3046, 3054, 3068, 3088, 3106, 3110, 3115, 3150, 3158, 3159, 3169, 3175, 3203, 3217
Zero-point energy: 7.824 eV
Entropy at 298.15 K (vibrations below 60 cm^-1 counted as 60): 531.5 J/(mol K)
Rotational constants (GHz): 1.313, 0.182, 0.176

COc1ccc([C@@H]2CC[C@H]([S@@](C)=O)C2)cc1, C13H18O2S:

Frequencies (harmonic, cm-1): 25, 45, 53, 79, 110, 128, 181, 205, 208, 226, 238, 273, 283, 298, 310, 382, 410, 426, 464, 484, 516, 552, 571, 619, 646, 669, 705, 742, 779, 825, 833, 845, 876, 917, 931, 938, 950, 957, 960, 978, 989, 1026, 1032, 1079, 1084, 1086, 1110, 1127, 1143, 1183, 1200, 1204, 1210, 1216, 1246, 1260, 1287, 1300, 1307, 1314, 1330, 1339, 1347, 1351, 1354, 1393, 1455, 1459, 1473, 1480, 1482, 1492, 1504, 1506, 1518, 1557, 1629, 1664, 3020, 3024, 3041, 3044, 3056, 3063, 3070, 3087, 3091, 3111, 3120, 3150, 3155, 3157, 3161, 3168, 3202, 3217
Zero-point energy: 7.830 eV
Entropy at 298.15 K (vibrations below 60 cm^-1 counted as 60): 526.4 J/(mol K)
Rotational constants (GHz): 1.028, 0.223, 0.200